Enthalpies of isomers, computed (gas phase, 298.15 K, ±0.3 kcal/mol):

**C14H16O2**

{"isomer": "C=C(CO/C=C/c1ccc(C)cc1)C(C)=O", "enthalpy_above_the_lowest_of_these_kcal_per_mol": 0.2}
{"isomer": "C=C(CO/C=C\\c1ccc(C)cc1)C(C)=O", "enthalpy_above_the_lowest_of_these_kcal_per_mol": 0.0}

**C15H21N**

{"isomer": "c1ccc2c(c1)C[C@H]2CC[C@@H]1CCCCN1", "enthalpy_above_the_lowest_of_these_kcal_per_mol": 0.7}
{"isomer": "c1ccc2c(c1)C[C@H]2CC[C@H]1CCCCN1", "enthalpy_above_the_lowest_of_these_kcal_per_mol": 0.0}

**C7H10N2O3**

{"isomer": "CC(=O)CC(=O)/N=C/NC(C)=O", "enthalpy_above_the_lowest_of_these_kcal_per_mol": 1.3}
{"isomer": "CC(=O)CC(=O)/N=C\\NC(C)=O", "enthalpy_above_the_lowest_of_these_kcal_per_mol": 0.0}

**C14H25BrN2O3**

{"isomer": "CN[C@H]1CCC[C@H](C[C@@H]2C[C@@H](C[N+](=O)[O-])CO2)C[C@H]1Br", "enthalpy_above_the_lowest_of_these_kcal_per_mol": 0.8}
{"isomer": "CN[C@H]1CCC[C@H](C[C@@H]2C[C@H](C[N+](=O)[O-])CO2)C[C@H]1Br", "enthalpy_above_the_lowest_of_these_kcal_per_mol": 0.6}
{"isomer": "CN[C@H]1CCC[C@H](C[C@H]2C[C@H](C[N+](=O)[O-])CO2)C[C@@H]1Br", "enthalpy_above_the_lowest_of_these_kcal_per_mol": 0.4}
{"isomer": "CN[C@H]1CCC[C@H](C[C@H]2C[C@@H](C[N+](=O)[O-])CO2)C[C@@H]1Br", "enthalpy_above_the_lowest_of_these_kcal_per_mol": 0.0}